## Vibrations (calculated, isolated molecules, harmonic)

### O=C(CO)SC[N+](=O)[O-], C3H5NO4S

Harmonic vibrations (cm^-1): 25, 48, 75, 90, 197, 243, 282, 308, 366, 457, 488, 503, 573, 687, 803, 831, 907, 912, 993, 1029, 1141, 1244, 1254, 1294, 1323, 1387, 1427, 1450, 1493, 1629, 1761, 3009, 3078, 3108, 3189, 3774
Zero-point energy: 2.565 eV
Entropy at 298.15 K (vibrations below 60 cm^-1 counted as 60): 415.0 J/(mol K)
Rotational constants (GHz): 3.119, 0.755, 0.693

### O[C@H](c1ccccc1)N1CCc2nc(OC(F)(F)F)[nH]c21, C13H12F3N3O2

Harmonic vibrations (cm^-1): 7, 33, 34, 55, 68, 108, 119, 129, 163, 189, 232, 247, 278, 298, 322, 350, 356, 410, 412, 446, 460, 490, 507, 537, 576, 624, 625, 630, 639, 675, 697, 708, 714, 752, 763, 787, 841, 848, 866, 875, 936, 944, 955, 996, 1012, 1018, 1039, 1044, 1045, 1060, 1077, 1094, 1116, 1171, 1175, 1195, 1202, 1216, 1240, 1250, 1257, 1259, 1276, 1286, 1295, 1327, 1348, 1366, 1384, 1390, 1437, 1477, 1491, 1498, 1509, 1529, 1532, 1590, 1635, 1655, 1669, 2991, 3002, 3039, 3105, 3128, 3176, 3180, 3190, 3199, 3209, 3674, 3803
Zero-point energy: 6.730 eV
Entropy at 298.15 K (vibrations below 60 cm^-1 counted as 60): 567.0 J/(mol K)
Rotational constants (GHz): 1.078, 0.119, 0.113

### CO[C@H]1CCC[C@@H](O[C@H](CS(N)(=O)=O)P(C)C)CN1, C11H25N2O4PS

Harmonic vibrations (cm^-1): 26, 32, 51, 57, 64, 85, 100, 114, 129, 137, 143, 184, 193, 194, 217, 224, 242, 250, 268, 274, 281, 298, 332, 339, 352, 388, 406, 408, 450, 483, 505, 509, 524, 534, 585, 636, 658, 682, 693, 729, 734, 777, 789, 831, 847, 858, 880, 899, 908, 910, 932, 939, 968, 974, 1015, 1032, 1057, 1065, 1101, 1111, 1115, 1122, 1141, 1160, 1172, 1182, 1186, 1209, 1214, 1245, 1256, 1264, 1265, 1311, 1314, 1318, 1326, 1336, 1353, 1356, 1378, 1385, 1394, 1395, 1402, 1418, 1436, 1441, 1467, 1470, 1477, 1482, 1484, 1487, 1492, 1494, 1502, 1508, 1516, 1524, 1570, 2993, 2995, 3004, 3020, 3025, 3034, 3035, 3040, 3047, 3052, 3058, 3074, 3075, 3086, 3098, 3117, 3120, 3124, 3129, 3130, 3138, 3143, 3511, 3586, 3629
Zero-point energy: 10.243 eV
Entropy at 298.15 K (vibrations below 60 cm^-1 counted as 60): 650.0 J/(mol K)
Rotational constants (GHz): 0.378, 0.214, 0.155

### CP(C)[C@]1(/C=N/c2c[nH]nn2)CC[C@H](O[C@@H](F)C(F)(F)F)C[C@@H]1N, C13H20F4N5OP

Harmonic vibrations (cm^-1): 16, 18, 24, 36, 50, 64, 74, 85, 104, 121, 144, 159, 167, 184, 209, 229, 239, 254, 256, 260, 267, 278, 284, 301, 325, 351, 374, 393, 410, 420, 452, 474, 488, 519, 531, 545, 567, 576, 594, 631, 672, 690, 696, 724, 730, 741, 780, 804, 821, 839, 871, 883, 893, 898, 911, 920, 949, 974, 977, 1013, 1036, 1039, 1043, 1052, 1067, 1072, 1086, 1121, 1123, 1127, 1160, 1186, 1203, 1214, 1222, 1231, 1235, 1259, 1279, 1296, 1316, 1318, 1326, 1330, 1332, 1333, 1345, 1358, 1378, 1385, 1389, 1404, 1415, 1422, 1467, 1472, 1477, 1480, 1486, 1487, 1497, 1501, 1506, 1594, 1659, 1666, 3004, 3018, 3022, 3024, 3034, 3036, 3041, 3066, 3086, 3095, 3107, 3112, 3116, 3127, 3133, 3145, 3296, 3480, 3572, 3673
Zero-point energy: 9.413 eV
Entropy at 298.15 K (vibrations below 60 cm^-1 counted as 60): 689.6 J/(mol K)
Rotational constants (GHz): 0.486, 0.083, 0.080

### CP(C)[C@]1(/C=N/c2c[nH]nn2)CC[C@@H](O[C@@H](F)C(F)(F)F)C[C@@H]1N, C13H20F4N5OP

Harmonic vibrations (cm^-1): 18, 20, 29, 38, 50, 65, 74, 88, 96, 121, 143, 166, 171, 196, 206, 220, 230, 237, 251, 264, 280, 298, 319, 332, 344, 364, 377, 388, 394, 423, 435, 485, 506, 526, 533, 555, 578, 583, 598, 640, 688, 692, 712, 721, 730, 748, 784, 799, 832, 838, 858, 874, 882, 914, 918, 941, 959, 971, 977, 979, 986, 1017, 1040, 1048, 1056, 1068, 1093, 1120, 1127, 1128, 1148, 1175, 1200, 1210, 1223, 1235, 1241, 1260, 1268, 1310, 1314, 1328, 1330, 1332, 1336, 1344, 1365, 1369, 1385, 1393, 1400, 1404, 1414, 1427, 1469, 1470, 1472, 1479, 1480, 1486, 1487, 1498, 1505, 1596, 1647, 1673, 2983, 3025, 3030, 3033, 3036, 3044, 3056, 3063, 3065, 3081, 3094, 3102, 3112, 3112, 3126, 3156, 3297, 3486, 3574, 3672
Zero-point energy: 9.421 eV
Entropy at 298.15 K (vibrations below 60 cm^-1 counted as 60): 686.3 J/(mol K)
Rotational constants (GHz): 0.309, 0.122, 0.098